**Conformers of COC(=O)[C@@H]1CC[C@@H]([Si](C)(C)C)[C@@H]2CO[C@H]3COCN[C@]32C1, calculated (isolated molecules, atoms numbered as in the SMILES, hydrogens last, ±0.004 eV)**

| conformer | shape | energy above the lowest (eV) |
| --- | --- | --- |
| 1 | C1-O2-C3-O4 -1°; O2-C3-C5-C6 -79°; C7-C8-Si9-C10 -63° | 0.000 |
| 2 | C1-O2-C3-O4 0°; O2-C3-C5-C6 65°; C7-C8-Si9-C10 66° | 0.021 |
| 3 | C1-O2-C3-O4 0°; O2-C3-C5-C6 65°; C7-C8-Si9-C10 57° | 0.021 |
| 4 | C1-O2-C3-O4 2°; O2-C3-C5-C6 -164°; C7-C8-Si9-C10 75° | 0.198 |
| 5 | C1-O2-C3-O4 0°; O2-C3-C5-C6 70°; C7-C8-Si9-C10 -44° | 0.237 |